Calculated enthalpies of isomers (gas phase, 298.15 K):

C7H5F3O2 (±0.02 eV):

| isomer | relative enthalpy (eV) |
| --- | --- |
| FC(F)(F)O/C=C\c1ccco1 | 0.000 |
| C#CCC(=O)/C=C/OC(F)(F)F | 1.316 |
| C#C/C=C/C(=O)COC(F)(F)F | 1.326 |
| C#C[C@@H](C=O)/C=C/OC(F)(F)F | 1.669 |

C5H3NO (±0.007 eV):

| isomer | relative enthalpy (eV) |
| --- | --- |
| C#C[C@@H]1O[C@H]1C#N | 0.000 |
| C#C[C@@H]1O[C@@H]1C#N | 0.017 |

C6H9NO5 (±0.01 eV):

| isomer | relative enthalpy (eV) |
| --- | --- |
| COC(=O)[C@@H]1C[C@H]([N+](=O)[O-])CO1 | 0.000 |
| COC(=O)[C@@H]1C[C@@H]([N+](=O)[O-])CO1 | 0.013 |

C7H8BrN3O2 (±0.02 eV):

| isomer | relative enthalpy (eV) |
| --- | --- |
| CN(CBr)c1cnc(C(=O)O)cn1 | 0.000 |
| CC(C)c1cc([N+](=O)[O-])nc(Br)n1 | 3.078 |
| CN(C)c1cc([N+](=O)[O-])cc(Br)n1 | 3.244 |
| CCO/C(=N/O)c1nnccc1Br | 3.438 |

C8H13N5 (±0.01 eV):

| isomer | relative enthalpy (eV) |
| --- | --- |
| C(=N\c1nnc[nH]1)/C1CCNCC1 | 0.000 |
| C(=N/c1nnc[nH]1)/C1CCNCC1 | 0.034 |

C3H8O2 (±0.011 eV):

| isomer | relative enthalpy (eV) |
| --- | --- |
| C[C@@H](O)CO | 0.000 |
| OCCCO | 0.176 |
| COCCO | 0.591 |
| CC(C)OO | 2.385 |
| CCOOC | 2.849 |

C8H9NS (±0.02 eV):

| isomer | relative enthalpy (eV) |
| --- | --- |
| N#CCCCc1cccs1 | 0.000 |
| Nc1cccc(/C=C/S)c1 | 0.057 |
| CC[C@@H](C#N)c1cccs1 | 0.083 |
| SC/N=C/c1ccccc1 | 0.251 |
| C=C(C)c1ncccc1S | 0.328 |
| Sc1ncccc1C1CC1 | 0.583 |
| C=CC/N=C/c1cccs1 | 1.030 |
| CC#Cc1ccc(SC)[nH]1 | 1.494 |

C9H14O (±0.009 eV):

| isomer | relative enthalpy (eV) |
| --- | --- |
| C=C(C)[C@@H]1CCC=C[C@H]1O | 0.000 |
| C=C(C)[C@@H]1CCC=C[C@@H]1O | 0.036 |